## Computed isomers (isolated molecules, 298.15 K, ±0.3 kcal/mol)

### C12H14NO3P

isomer,enthalpy above the lowest of these (kcal/mol)
CP(C)/C=C\[C@@H](C=O)c1ccc([N+](=O)[O-])cc1,0.0
CP(C)/C=C/[C@@H](C=O)c1ccc([N+](=O)[O-])cc1,0.9

### C14H11NO2

isomer,enthalpy above the lowest of these (kcal/mol)
N#Cc1ccc(/C=C\OCc2ccco2)cc1,0.0
N#Cc1ccc(/C=C/OCc2ccco2)cc1,0.8

### C7H12BrN

isomer,enthalpy above the lowest of these (kcal/mol)
C=C(C)/C=C/N(C)CBr,0.0
C=C(C)/C=C\N(C)CBr,6.5

### C5H11FNP

isomer,enthalpy above the lowest of these (kcal/mol)
CP(C)[N@@]1C[C@@H]1CF,0.0
CP(C)[N@@]1C[C@H]1CF,2.0

### C14H13N3O2S

isomer,enthalpy above the lowest of these (kcal/mol)
C#COC(=O)[C@@](CC#N)(c1ccncn1)[C@@H]1CCCS1,0.0
C#COC(=O)[C@@](CC#N)(c1ccncn1)[C@H]1CCCS1,0.1

### C15H16N6O3

isomer,enthalpy above the lowest of these (kcal/mol)
N#Cc1nnc(OCCO)nc1/C(=C\CCc1cc[nH]c1)C(N)=O,0.0
N#Cc1nnc(OCCO)nc1/C(=C/CCc1cc[nH]c1)C(N)=O,4.2